## Enthalpies of homolysis of NCNC(N)=S (calculated, gas phase, 298.15 K, from a machine-learned potential, ±1.8 kJ/mol)

bond	radicals formed	enthalpy of homolysis (kJ/mol)
C-N	[CH2]N + [NH]C(N)=S	323
C-N	amino radical, [NH2] + [CH2]NC(N)=S	344
C-N	[NH]CN + N[C]=S	386
C-N	NCN[C]=S + amino radical, [NH2]	387
C-H	N[CH]NC(N)=S + hydrogen atom, [H]	388
N-H	NC[N]C(N)=S + hydrogen atom, [H]	412
N-H	[NH]C(=S)NCN + hydrogen atom, [H]	413
N-H	[NH]CNC(N)=S + hydrogen atom, [H]	425